Calculated conformers (gas phase, atoms numbered as in the SMILES, hydrogens last, ±0.1 kcal/mol):

**CN(c1ccccc1)[C@@]1(S(C)(=O)=O)CCN[C@@H]2C[C@H]2C1**

conformer: shape | ΔE (kcal/mol)
- 1: C1-N2-C3-C4 -79°; C1-N2-C9-S10 -62°; N2-C9-S10-C11 171° | 0.00
- 2: C1-N2-C3-C4 120°; C1-N2-C9-S10 -76°; N2-C9-S10-C11 -40° | 0.19
- 3: C1-N2-C3-C4 -44°; C1-N2-C9-S10 -79°; N2-C9-S10-C11 -54° | 0.68
- 4: C1-N2-C3-C4 135°; C1-N2-C9-S10 76°; N2-C9-S10-C11 79° | 0.85
- 5: C1-N2-C3-C4 80°; C1-N2-C9-S10 54°; N2-C9-S10-C11 177° | 0.96

**CN(c1ccccc1)[C@@]1(S(C)(=O)=O)CCN[C@H]2C[C@@H]2C1**

- 1: C1-N2-C3-C4 -140°; C1-N2-C9-S10 99°; N2-C9-S10-C11 -50° | 0.00
- 2: C1-N2-C3-C4 95°; C1-N2-C9-S10 -66°; N2-C9-S10-C11 170° | 0.51
- 3: C1-N2-C3-C4 -47°; C1-N2-C9-S10 -93°; N2-C9-S10-C11 49° | 0.57
- 4: C1-N2-C3-C4 96°; C1-N2-C9-S10 -77°; N2-C9-S10-C11 -47° | 1.26
- 5: C1-N2-C3-C4 140°; C1-N2-C9-S10 84°; N2-C9-S10-C11 76° | 1.30

**CN(c1ccccc1)[C@@]1(S(C)(=O)=O)CCN[C@H]2C[C@H]2C1**

- 1: C1-N2-C3-C4 139°; C1-N2-C9-S10 79°; N2-C9-S10-C11 79° | 0.00
- 2: C1-N2-C3-C4 -130°; C1-N2-C9-S10 82°; N2-C9-S10-C11 55° | 0.25
- 3: C1-N2-C3-C4 33°; C1-N2-C9-S10 102°; N2-C9-S10-C11 -45° | 0.42
- 4: C1-N2-C3-C4 136°; C1-N2-C9-S10 -81°; N2-C9-S10-C11 -50° | 0.66
- 5: C1-N2-C3-C4 -118°; C1-N2-C9-S10 76°; N2-C9-S10-C11 41° | 1.41

**O=C(/C=C/[C@@H](O)S)c1ccncc1**

- 1: O1-C2-C3-C4 10°; C3-C4-C5-O6 -7°; C4-C5-O6-H17 167°; C4-C5-S7-H18 -54°; O1-C2-C8-C9 -164° | 0.00
- 2: O1-C2-C3-C4 9°; C3-C4-C5-O6 0°; C4-C5-O6-H17 77°; C4-C5-S7-H18 170°; O1-C2-C8-C9 18° | 1.08
- 3: O1-C2-C3-C4 -156°; C3-C4-C5-O6 -6°; C4-C5-O6-H17 170°; C4-C5-S7-H18 -57°; O1-C2-C8-C9 33° | 1.09
- 4: O1-C2-C3-C4 -13°; C3-C4-C5-O6 128°; C4-C5-O6-H17 167°; C4-C5-S7-H18 -56°; O1-C2-C8-C9 161° | 1.84
- 5: O1-C2-C3-C4 153°; C3-C4-C5-O6 -4°; C4-C5-O6-H17 76°; C4-C5-S7-H18 169°; O1-C2-C8-C9 144° | 1.96

**O=C(/C=C\[C@@H](O)S)c1ccncc1**

- 1: O1-C2-C3-C4 -16°; C3-C4-C5-O6 -32°; C4-C5-O6-H17 60°; C4-C5-S7-H18 -57°; O1-C2-C8-C9 161°; hydrogen bond O6-H···O1 1.81 Å | 0.00
- 2: O1-C2-C3-C4 -3°; C3-C4-C5-O6 -39°; C4-C5-O6-H17 58°; C4-C5-S7-H18 -58°; O1-C2-C8-C9 -158°; hydrogen bond O6-H···O1 1.77 Å | 0.52
- 3: O1-C2-C3-C4 -16°; C3-C4-C5-O6 -28°; C4-C5-O6-H17 57°; C4-C5-S7-H18 162°; O1-C2-C8-C9 160°; hydrogen bond O6-H···O1 1.78 Å | 0.85
- 4: O1-C2-C3-C4 18°; C3-C4-C5-O6 -49°; C4-C5-O6-H17 54°; C4-C5-S7-H18 168°; O1-C2-C8-C9 20°; hydrogen bond O6-H···O1 1.76 Å | 0.89
- 5: O1-C2-C3-C4 14°; C3-C4-C5-O6 147°; C4-C5-O6-H17 172°; C4-C5-S7-H18 -61°; O1-C2-C8-C9 -162° | 1.15

**CCN(c1nnsc1N)[C@@H]1OC[C@@H]2C[C@@H](N(C)C)[C@@H](B(O)O)[C@@H]2O1**

- 1: C1-C2-N3-C4 63°; C2-N3-C4-N5 39°; S7-C8-N9-H30 -163°; C2-N3-C10-O11 65°; C14-C15-N16-C17 -54°; hydrogen bond O21-H···N16 1.82 Å | 0.00
- 2: C1-C2-N3-C4 -60°; C2-N3-C4-N5 114°; S7-C8-N9-H30 17°; C2-N3-C10-O11 -166°; C14-C15-N16-C17 -178°; hydrogen bond N9-H···O24 2.02 Å; hydrogen bond O22-H···N16 1.84 Å | 3.78
- 3: C1-C2-N3-C4 66°; C2-N3-C4-N5 34°; S7-C8-N9-H30 -162°; C2-N3-C10-O11 68°; C14-C15-N16-C17 -176°; N3 on C10 equatorial; C14 on C13 axial; C19 on C23 equatorial | 6.48
- 4: C1-C2-N3-C4 -59°; C2-N3-C4-N5 99°; S7-C8-N9-H30 161°; C2-N3-C10-O11 68°; C14-C15-N16-C17 -176° | 9.69
- 5: C1-C2-N3-C4 134°; C2-N3-C4-N5 -118°; S7-C8-N9-H30 -150°; C2-N3-C10-O11 -77°; C14-C15-N16-C17 -56°; hydrogen bond N9-H···O11 2.09 Å | 10.23